Relaxed molecules, computed positions (Å). Atoms in the order of the SMILES, hydrogens last

C[C@@H]1N[C@H]1C(C)(C)C

{"atoms": ["C", "C", "N", "C", "C", "C", "C", "C", "H", "H", "H", "H", "H", "H", "H", "H", "H", "H", "H", "H", "H", "H", "H"],
 "positions": [[-0.77, -1.19, 2.61], [-0.15, -1.13, 1.25], [1.25, -0.69, 1.11], [0.16, 0.17, 0.62], [0.11, 0.46, -0.87], [0.33, -0.8, -1.7], [1.2, 1.48, -1.18], [-1.26, 1.06, -1.19], [-0.42, -2.06, 3.17], [-1.86, -1.24, 2.54], [-0.51, -0.29, 3.19], [-0.38, -1.96, 0.6], [1.58, -0.34, 2.0], [-0.07, 1.04, 1.23], [0.41, -0.53, -2.76], [-0.49, -1.5, -1.59], [1.25, -1.3, -1.4], [2.18, 1.06, -0.94], [1.19, 1.74, -2.24], [1.07, 2.39, -0.6], [-1.43, 1.97, -0.63], [-1.33, 1.3, -2.25], [-2.06, 0.35, -0.95]]}

Bonds of each atom but hydrogen, with their lengths:
C1: C2 1.50, H9 1.09, H10 1.09, H11 1.10
C2: C1 1.50, N3 1.47, C4 1.48, H12 1.08
N3: C2 1.47, C4 1.47, H13 1.01
C4: C2 1.48, N3 1.47, C5 1.52, H14 1.09
C5: C4 1.52, C6 1.52, C7 1.52, C8 1.53
C6: C5 1.52, H15 1.10, H16 1.08, H17 1.09
C7: C5 1.52, H18 1.09, H19 1.09, H20 1.09
C8: C5 1.53, H21 1.08, H22 1.09, H23 1.10

C#C[C@@H](C)OS(C)(=O)=O

{"atoms": ["C", "C", "C", "C", "O", "S", "C", "O", "O", "H", "H", "H", "H", "H", "H", "H", "H"],
 "positions": [[0.11, -1.95, -2.69], [0.06, -1.54, -1.56], [0.01, -1.08, -0.17], [1.15, -1.64, 0.67], [0.1, 0.38, -0.19], [-0.86, 1.12, 0.81], [-0.39, 2.76, 0.4], [-2.22, 0.89, 0.43], [-0.47, 0.83, 2.15], [0.15, -2.31, -3.68], [-0.96, -1.35, 0.26], [1.09, -2.72, 0.67], [1.06, -1.27, 1.68], [2.1, -1.33, 0.24], [-0.61, 2.92, -0.65], [0.66, 2.88, 0.61], [-0.99, 3.41, 1.02]]}

Bonds of each atom but hydrogen, with their lengths:
C1: C2 1.20, H10 1.05
C2: C1 1.20, C3 1.46
C3: C2 1.46, C4 1.52, O5 1.46, H11 1.09
C4: C3 1.52, H12 1.08, H13 1.08, H14 1.09
O5: C3 1.46, S6 1.57
S6: O5 1.57, C7 1.75, O8 1.43, O9 1.43
C7: S6 1.75, H15 1.08, H16 1.08, H17 1.08
O8: S6 1.43
O9: S6 1.43

Double bonds: S6=O8, S6=O9
Triple bond: C1#C2

O=C(O)CC(=O)CC(=O)CC(=O)O

{"atoms": ["O", "C", "O", "C", "C", "O", "C", "C", "O", "C", "C", "O", "O", "H", "H", "H", "H", "H", "H", "H", "H"],
 "positions": [[3.06, 1.16, 0.36], [2.9, 0.29, -0.46], [3.8, 0.01, -1.42], [1.7, -0.62, -0.56], [0.69, -0.38, 0.54], [0.4, -1.26, 1.32], [0.07, 1.0, 0.64], [-1.35, 1.02, 1.17], [-1.75, 1.95, 1.83], [-2.3, -0.13, 0.86], [-2.29, -0.6, -0.56], [-1.38, -0.49, -1.34], [-3.44, -1.21, -0.88], [4.53, 0.62, -1.29], [2.04, -1.65, -0.52], [1.22, -0.45, -1.52], [0.68, 1.6, 1.31], [0.08, 1.48, -0.33], [-1.99, -0.98, 1.48], [-3.3, 0.16, 1.16], [-3.35, -1.52, -1.79]]}

Bonds of each atom but hydrogen, with their lengths:
O1: C2 1.21
C2: O1 1.21, O3 1.35, C4 1.51
O3: C2 1.35, H14 0.96
C4: C2 1.51, C5 1.51, H15 1.09, H16 1.09
C5: C4 1.51, O6 1.21, C7 1.52
O6: C5 1.21
C7: C5 1.52, C8 1.52, H17 1.09, H18 1.08
C8: C7 1.52, O9 1.21, C10 1.52
O9: C8 1.21
C10: C8 1.52, C11 1.50, H19 1.10, H20 1.08
C11: C10 1.50, O12 1.20, O13 1.34
O12: C11 1.20
O13: C11 1.34, H21 0.97

Double bonds: O1=C2, C5=O6, C8=O9, C11=O12